Distorted molecules, computed positions (Å) and forces (meV/Å, ±9). Atoms in the order of the SMILES, hydrogens last

**CC(=O)C/C=C/[S@](C)=O**

Energy above the relaxed shape: 318 meV

19
positions, forces
C -1.177 1.115 2.374 -798 914 382
C -1.588 1.218 0.924 3360 -589 699
O -2.616 0.822 0.511 -2668 -498 -810
C -0.479 1.654 -0.035 -919 3154 279
C 0.570 0.659 -0.188 36 -773 -1628
C 0.680 -0.008 -1.351 1258 -614 1841
S 1.984 -1.234 -1.454 610 323 139
C 0.919 -2.628 -1.633 227 -813 -647
O 2.621 -1.382 -0.114 -321 279 -316
H -0.188 0.702 2.563 -44 -54 -315
H -1.948 0.571 2.923 233 63 -35
H -1.165 2.161 2.728 83 -353 181
H -0.972 1.961 -0.979 363 -546 369
H -0.031 2.617 0.364 -360 -951 -205
H 1.253 0.469 0.622 184 -253 78
H 0.088 0.097 -2.224 -563 292 -559
H 0.311 -2.531 -2.517 -159 149 -450
H 0.276 -2.692 -0.789 -397 -101 843
H 1.537 -3.531 -1.738 -120 370 156

Bond to hydrogen, length, relaxed length, force on H away from its neighbour:
C1–H10 1.088 1.090 -74
C1–H11 1.092 1.085 -214
C1–H12 1.104 1.091 -275
C4–H13 1.108 1.087 -627
C4–H14 1.135 1.092 -1021
C5–H15 1.076 1.085 220
C6–H16 1.060 1.083 804
C8–H17 1.077 1.089 472
C8–H18 1.063 1.087 916
C8–H19 1.099 1.087 -386

**C=C[C@H](CCl)N/C=C\Oc1ccccc1**

Energy above the relaxed shape: 8719 meV

29
positions, forces
C -3.081 -3.139 -1.904 7329 5339 -11121
C -2.735 -1.749 -2.038 4802 -4458 -4912
C -2.533 -0.782 -1.031 -2961 3564 305
C -3.563 0.571 -1.655 4765 -1941 7295
Cl -3.471 1.698 -0.345 -707 897 165
N -1.228 -0.211 -0.821 1154 -10110 -3404
C -0.328 -1.270 -0.195 -8218 -808 -8176
C 0.518 -0.948 0.608 7441 -347 7502
O 0.585 0.248 1.270 1072 -164 -1483
C 1.872 0.798 1.288 -3604 4240 4970
C 3.002 0.388 0.681 1888 -903 -1958
C 4.204 1.074 0.920 2583 -826 -1474
C 4.368 2.185 1.750 -4274 -4206 -2557
C 3.357 2.584 2.457 -9710 724 3000
C 1.822 1.929 2.253 6417 -594 -2294
H -3.663 -3.114 -1.240 -8364 -1841 9988
H -3.195 -3.607 -2.909 125 -286 1438
H -1.955 -1.513 -3.073 -2581 -436 2810
H -3.111 -1.075 -0.145 363 133 358
H -4.353 0.056 -1.785 -6068 -2501 -849
H -3.036 0.825 -2.404 3193 2302 -5473
H -1.320 0.586 -0.430 -118 6650 4064
H -0.477 -2.319 -0.638 332 1971 807
H 1.206 -1.756 1.028 -737 1225 -546
H 2.903 -0.416 -0.095 503 733 987
H 5.235 0.770 0.483 -2279 -60 241
H 5.190 2.538 2.045 6908 2498 1299
H 3.333 3.338 3.282 490 -580 -1047
H 0.915 2.327 2.689 253 -215 65

Bond to hydrogen, length, relaxed length, force on H away from its neighbour:
C1–H16 0.883 1.083 12967
C1–H17 1.114 1.078 -1189
C2–H18 1.317 1.084 -3814
C3–H19 1.098 1.098 62
C4–H20 0.952 1.085 6505
C4–H21 0.950 1.086 6699
N6–H22 0.892 1.012 7731
C7–H23 1.148 1.079 -2155
C8–H24 1.141 1.079 -1512
C11–H25 1.122 1.079 -1253
C12–H26 1.160 1.081 -2100
C13–H27 0.942 1.080 7371
C14–H28 1.118 1.081 -1174
C15–H29 1.082 1.080 -265